Conformers (calculated, gas phase, atoms numbered as in the SMILES, hydrogens last, ±0.1 kcal/mol)

**COc1ccc([C@H]2C=C[C@@H](S)C=C2)cc1**

conformer  shape                                                      energy above the lowest (kcal/mol)
1          C1-O2-C3-C4 0°; C5-C6-C7-C8 118°; C9-C10-S11-H25 64°       0.00
2          C1-O2-C3-C4 180°; C5-C6-C7-C8 117°; C9-C10-S11-H25 64°     0.09
3          C1-O2-C3-C4 1°; C5-C6-C7-C8 117°; C9-C10-S11-H25 -171°     0.90
4          C1-O2-C3-C4 -180°; C5-C6-C7-C8 117°; C9-C10-S11-H25 -171°  0.92

**COc1ccc([C@H]2C=C[C@H](S)C=C2)cc1**

conformer  shape                                                     energy above the lowest (kcal/mol)
1          C1-O2-C3-C4 0°; C5-C6-C7-C8 119°; C9-C10-S11-H25 -62°     0.00
2          C1-O2-C3-C4 -180°; C5-C6-C7-C8 118°; C9-C10-S11-H25 -63°  0.13
3          C1-O2-C3-C4 0°; C5-C6-C7-C8 126°; C9-C10-S11-H25 71°      1.56
4          C1-O2-C3-C4 -180°; C5-C6-C7-C8 116°; C9-C10-S11-H25 70°   1.65

**COc1ccc(C2C=CCC=C2)cc1**

conformer  shape                               energy above the lowest (kcal/mol)
1          C1-O2-C3-C4 -180°; C5-C6-C7-C8 62°  0.00
2          C1-O2-C3-C4 0°; C5-C6-C7-C8 62°     0.13

**CP(C)[C@H]1C=C[C@@H](C(=O)O)C=C1**

conformer  shape                                                    energy above the lowest (kcal/mol)
1          C1-P2-C4-C5 -75°; C6-C7-C8-O9 8°; C7-C8-O10-H23 -179°    0.00
2          C1-P2-C4-C5 47°; C6-C7-C8-O9 7°; C7-C8-O10-H23 -179°     0.10
3          C1-P2-C4-C5 69°; C6-C7-C8-O9 -117°; C7-C8-O10-H23 0°     1.45
4          C1-P2-C4-C5 169°; C6-C7-C8-O9 133°; C7-C8-O10-H23 -179°  2.03
5          C1-P2-C4-C5 -71°; C6-C7-C8-O9 -149°; C7-C8-O10-H23 -2°   3.48